# Reaction enthalpies from bond strengths (computed, gas phase, 298.15 K, bond dissociation enthalpies in kcal/mol, from a machine-learned potential, ±0.5 kcal/mol)

C#CCC=CC(=O)CC(C)=O + ammonia, N → C#CCC=CN + CC(=O)CC=O; broken C-C in C#CCC=CC(=O)CC(C)=O 98.8, N-H in ammonia, N 107.2; formed C-N in C#CCC=CN 103.0, C-H in CC(=O)CC=O 89.0; ΔH 206.0 - 192.0 = 14.0 kcal/mol

C#CCC=CC(=O)CCCO + water, O → hydroxymethylacetylene, C#CCO + C=CC(=O)CCCO; broken C-C in C#CCC=CC(=O)CCCO 89.7, O-H in water, O 118.6; formed C-O in hydroxymethylacetylene, C#CCO 80.6, C-H in C=CC(=O)CCCO 110.5; ΔH 208.3 - 191.1 = 17.2 kcal/mol

C#CCC=CC(=O)CCl + hydrogen chloride, Cl → chlorine, ClCl + C#CCC=CC(C)=O; broken Cl-C in C#CCC=CC(=O)CCl 75.4, Cl-H in hydrogen chloride, Cl 103.0; formed Cl-Cl in chlorine, ClCl 57.8, C-H in C#CCC=CC(C)=O 95.8; ΔH 178.4 - 153.6 = 24.8 kcal/mol

C#CCC=CC(=O)CN + chlorine, ClCl → C#CCC=CC(=O)CCl + NCl; broken C-N in C#CCC=CC(=O)CN 80.3, Cl-Cl in chlorine, ClCl 57.8; formed C-Cl in C#CCC=CC(=O)CCl 75.4, N-Cl in NCl 61.3; ΔH 138.1 - 136.7 = 1.4 kcal/mol